## Isomers of C7H9NO2S, computed (isolated molecules, 298.15 K, ±0.2 kcal/mol)

| isomer | relative enthalpy (kcal/mol) |
| --- | --- |
| C=C(/C=C/S(C)(=O)=O)CC#N | 0.0 |
| C=C(/C=C\S(C)(=O)=O)CC#N | 5.8 |